**Reaction energies (computed, isolated molecules, 298.15 K, ±3 kJ/mol)**

reaction: type | ΔH (kJ/mol)
- CC(=O)c1nc(N(C)C)c[nH]1 + O (water) ⇌ CN(C)c1c[nH]c(C(C)(O)O)n1: hydration of the carbonyl group | -4
- CC(=O)c1nc(N(C)C)c[nH]1 + ClCl (chlorine) ⇌ CN(C)c1c[nH]c(C(=O)CCl)n1 + Cl (hydrogen chloride): chlorination of a saturated carbon | -101
- CC(=O)c1nc(N(C)C)c[nH]1 + [H][H] (hydrogen) ⇌ CC(O)c1nc(N(C)C)c[nH]1: hydrogenation of the C=O bond | -41
- CC(=O)c1nc(N(C)C)c[nH]1 + NO (hydroxylamine) ⇌ CC(=NO)c1nc(N(C)C)c[nH]1 + O (water): oxime formation | -44
- CC(=O)c1nc(N(C)C)c[nH]1 + O[N+](=O)[O-] (nitric acid) ⇌ CC(=O)c1nc(N(C)C)c([N+](=O)[O-])[nH]1 + O (water): nitration of the aromatic ring with nitric acid | -112
- CC(=O)c1nc(N(C)C)c[nH]1 + C (methane) ⇌ CC=O (acetaldehyde) + Cc1nc(N(C)C)c[nH]1: exchange of groups with methane | 55
- CC(=O)c1nc(N(C)C)c[nH]1 + CO (methanol) ⇌ COC(C)(O)c1nc(N(C)C)c[nH]1: addition of methanol to the carbonyl group | -24
- CC(=O)c1nc(N(C)C)c[nH]1 + C#N (hydrogen cyanide) ⇌ CN(C)c1c[nH]c(C(C)(O)C#N)n1: addition of hydrogen cyanide to the carbonyl group | -21